Bond dissociation enthalpy by substituent, computed (isolated molecules, 298.15 K, from a machine-learned potential, ±0.02 eV)

substituent: molecule; product; bond dissociation enthalpy (eV)
- methoxycarbonyl: COC(=O)CCC(C)[N+](=O)[O-]; COC(=O)CC[C](C)[N+](=O)[O-] + [H]; 4.056
- benzyl: CC(CCCc1ccccc1)[N+](=O)[O-]; C[C](CCCc1ccccc1)[N+](=O)[O-] + [H]; 4.057
- fluoro: CC(CCF)[N+](=O)[O-]; C[C](CCF)[N+](=O)[O-] + [H]; 4.058
- amino: CC(CCN)[N+](=O)[O-]; C[C](CCN)[N+](=O)[O-] + [H]; 4.071
- trifluoromethyl: CC(CCC(F)(F)F)[N+](=O)[O-]; C[C](CCC(F)(F)F)[N+](=O)[O-] + [H]; 4.086